**Geometry and vibrations (calculated, gas phase, Å, at the energy minimum)**

OCc1nnccc1O[C@@H]1Cc2cnoc2CN1, C11H12N4O3:

Harmonic vibrations (cm^-1): 25, 39, 52, 88, 119, 140, 189, 211, 229, 257, 285, 318, 333, 372, 393, 452, 482, 502, 517, 580, 628, 629, 634, 649, 663, 684, 732, 760, 795, 830, 852, 890, 895, 906, 930, 946, 960, 975, 1009, 1031, 1040, 1041, 1066, 1113, 1135, 1179, 1202, 1210, 1213, 1230, 1243, 1245, 1263, 1275, 1319, 1329, 1332, 1342, 1369, 1428, 1435, 1447, 1456, 1484, 1489, 1506, 1508, 1513, 1542, 1605, 1628, 1701, 2998, 3014, 3041, 3060, 3087, 3098, 3110, 3192, 3213, 3247, 3572, 3697
Zero-point energy: 147.5 kcal/mol
Entropy at 298.15 K (vibrations below 60 cm^-1 counted as 60): 506.9 J/(mol K)
Rotational constants (GHz): 0.807, 0.263, 0.227

30
OCc1nnccc1O[C@@H]1Cc2cnoc2CN1 C11H12N4O3
O 3.817 1.700 0.214
C 2.672 0.923 -0.002
C 2.002 0.535 1.290
N 2.573 0.962 2.398
N 2.061 0.678 3.603
C 0.961 -0.053 3.647
C 0.287 -0.546 2.524
C 0.827 -0.245 1.294
O 0.370 -0.626 0.088
C -0.963 -1.204 0.021
C -1.085 -1.747 -1.397
C -1.374 -0.611 -2.320
C -1.328 -0.422 -3.728
N -1.664 0.794 -4.073
O -1.950 1.461 -2.874
C -1.769 0.598 -1.869
C -1.965 0.982 -0.452
N -1.999 -0.265 0.321
H 3.904 1.792 1.173
H 2.928 0.012 -0.551
H 1.953 1.470 -0.619
H 0.588 -0.260 4.641
H -0.601 -1.146 2.655
H -1.017 -2.019 0.741
H -0.159 -2.257 -1.657
H -1.892 -2.480 -1.414
H -1.062 -1.120 -4.505
H -1.161 1.657 -0.137
H -2.914 1.500 -0.320
H -2.041 -0.061 1.308

C[C@@H]1C[C@@H]2CCCO[C@@]2(/C=N/[C@H]2CN(C=O)C(C)(C)N2)CS1, C16H27N3O2S:

Harmonic vibrations (cm^-1): 13, 27, 50, 62, 82, 104, 113, 121, 161, 186, 211, 215, 222, 238, 239, 251, 264, 272, 281, 313, 324, 337, 343, 360, 374, 390, 406, 420, 436, 454, 476, 491, 509, 525, 557, 589, 630, 661, 680, 722, 748, 781, 785, 818, 870, 878, 886, 911, 917, 936, 941, 943, 949, 970, 984, 992, 1019, 1023, 1028, 1031, 1037, 1064, 1074, 1099, 1109, 1123, 1130, 1136, 1144, 1159, 1176, 1199, 1207, 1214, 1224, 1228, 1246, 1247, 1267, 1288, 1294, 1305, 1319, 1326, 1336, 1346, 1350, 1361, 1378, 1382, 1391, 1396, 1401, 1407, 1410, 1413, 1415, 1416, 1448, 1456, 1472, 1481, 1483, 1486, 1496, 1498, 1499, 1503, 1504, 1510, 1512, 1522, 1722, 1743, 2968, 2973, 2982, 2996, 3008, 3013, 3023, 3035, 3035, 3038, 3040, 3042, 3044, 3050, 3081, 3095, 3100, 3110, 3111, 3113, 3115, 3121, 3121, 3126, 3144, 3153, 3548
Zero-point energy: 267.4 kcal/mol
Entropy at 298.15 K (vibrations below 60 cm^-1 counted as 60): 631.6 J/(mol K)
Rotational constants (GHz): 0.374, 0.197, 0.162

49
C[C@@H]1C[C@@H]2CCCO[C@@]2(/C=N/[C@H]2CN(C=O)C(C)(C)N2)CS1 C16H27N3O2S
C -1.816 -2.565 -2.543
C -1.471 -2.730 -1.072
C -1.713 -1.447 -0.289
C -1.360 -1.563 1.192
C -1.770 -0.337 2.002
C -1.454 -0.567 3.476
C -0.004 -0.981 3.640
O 0.308 -2.132 2.859
C 0.106 -1.931 1.457
C 1.151 -0.944 0.989
N 0.916 0.096 0.307
C 2.073 0.875 -0.120
C 2.182 0.801 -1.635
N 1.262 1.848 -2.046
C 0.648 1.871 -3.244
O -0.115 2.736 -3.635
C 1.060 2.852 -0.990
C 1.595 4.211 -1.414
C -0.410 2.945 -0.593
N 1.909 2.298 0.084
C 0.426 -3.284 0.827
S 0.264 -3.262 -0.968
H -1.651 -3.489 -3.096
H -2.863 -2.282 -2.648
H -1.206 -1.781 -2.991
H -2.074 -3.535 -0.643
H -1.154 -0.629 -0.745
H -2.778 -1.202 -0.364
H -1.920 -2.417 1.598
H -2.836 -0.152 1.863
H -1.237 0.540 1.632
H -2.093 -1.361 3.870
H -1.642 0.332 4.065
H 0.221 -1.261 4.667
H 0.656 -0.151 3.360
H 2.172 -1.223 1.291
H 2.987 0.524 0.373
H 1.878 -0.170 -2.022
H 3.206 1.021 -1.942
H 0.911 0.997 -3.860
H 1.525 4.906 -0.578
H 2.641 4.122 -1.702
H 1.015 4.597 -2.249
H -0.999 3.337 -1.419
H -0.783 1.962 -0.311
H -0.506 3.622 0.258
H 1.519 2.504 0.994
H -0.234 -4.035 1.263
H 1.455 -3.565 1.052

O=C(O)Cc1cccc(CO)c1, C9H10O3:

Harmonic vibrations (cm^-1): 18, 29, 35, 85, 157, 214, 240, 301, 315, 409, 429, 448, 491, 520, 596, 616, 648, 708, 735, 800, 814, 892, 916, 924, 944, 961, 991, 1000, 1018, 1077, 1110, 1139, 1179, 1190, 1209, 1240, 1270, 1311, 1324, 1347, 1374, 1394, 1420, 1480, 1486, 1512, 1528, 1640, 1657, 1815, 3028, 3083, 3092, 3144, 3164, 3179, 3190, 3204, 3767, 3834
Zero-point energy: 111.0 kcal/mol
Entropy at 298.15 K (vibrations below 60 cm^-1 counted as 60): 444.4 J/(mol K)
Rotational constants (GHz): 1.775, 0.516, 0.432

22
O=C(O)Cc1cccc(CO)c1 C9H10O3
O 2.984 -0.617 -1.663
C 2.866 -0.700 -0.469
O 3.202 -1.807 0.222
C 2.296 0.370 0.425
C 0.803 0.179 0.562
C 0.246 -0.269 1.754
C -1.132 -0.449 1.859
C -1.955 -0.191 0.773
C -1.407 0.253 -0.432
C -2.298 0.514 -1.620
O -3.478 1.226 -1.282
C -0.033 0.439 -0.526
H 3.504 -2.453 -0.429
H 2.772 0.322 1.401
H 2.515 1.329 -0.039
H 0.886 -0.475 2.601
H -1.558 -0.793 2.790
H -3.025 -0.325 0.850
H -2.645 -0.428 -2.043
H -1.730 1.035 -2.395
H -3.214 2.056 -0.880
H 0.401 0.783 -1.457

CCNS(=O)(=O)c1cccc(OC(C)=O)c1, C10H13NO4S:

Harmonic vibrations (cm^-1): 18, 35, 49, 59, 68, 83, 92, 143, 174, 178, 257, 269, 287, 295, 330, 354, 362, 424, 450, 484, 520, 537, 578, 591, 612, 630, 677, 700, 729, 809, 816, 868, 878, 914, 932, 951, 966, 1000, 1018, 1033, 1071, 1094, 1098, 1117, 1149, 1170, 1176, 1201, 1244, 1251, 1302, 1305, 1339, 1380, 1402, 1411, 1424, 1455, 1463, 1480, 1487, 1503, 1509, 1514, 1530, 1639, 1642, 1824, 3014, 3045, 3068, 3109, 3127, 3140, 3143, 3185, 3198, 3213, 3220, 3220, 3552
Zero-point energy: 142.4 kcal/mol
Entropy at 298.15 K (vibrations below 60 cm^-1 counted as 60): 546.4 J/(mol K)
Rotational constants (GHz): 0.730, 0.290, 0.265

29
CCNS(=O)(=O)c1cccc(OC(C)=O)c1 C10H13NO4S
C -1.631 -3.110 2.168
C -0.404 -2.242 1.970
N 0.208 -2.552 0.677
S 1.655 -1.897 0.309
O 2.531 -2.181 1.397
O 1.941 -2.302 -1.028
C 1.390 -0.149 0.296
C 1.690 0.608 1.423
C 1.412 1.970 1.412
C 0.828 2.558 0.296
C 0.540 1.777 -0.813
O 0.018 2.419 -1.928
C -1.172 1.963 -2.422
C -1.558 2.756 -3.631
O -1.790 1.060 -1.935
C 0.824 0.423 -0.838
H -1.362 -4.163 2.135
H -2.373 -2.918 1.393
H -2.090 -2.895 3.131
H 0.343 -2.450 2.732
H -0.672 -1.183 2.036
H -0.422 -2.493 -0.114
H 2.148 0.132 2.277
H 1.649 2.576 2.274
H 0.599 3.613 0.270
H -1.581 3.815 -3.385
H -2.529 2.426 -3.981
H -0.811 2.613 -4.409
H 0.620 -0.176 -1.713